# Conformers of CN(C)[C@]12CCCCO[C@H]1OCC2, calculated (isolated molecules, atoms numbered as in the SMILES, hydrogens last, from a machine-learned potential, ±0.004 eV)

| conformer | shape | ΔE (eV) |
| --- | --- | --- |
| 1 | C1-N2-C4-C5 -178° | 0.000 |
| 2 | C1-N2-C4-C5 53° | 0.084 |
| 3 | C1-N2-C4-C5 49° | 0.087 |
| 4 | C1-N2-C4-C5 54° | 0.116 |